Car of single atoms of H, O and Si, Si9H6O11, computed:

Start (Å):
Si (-5.00, -0.06, -0.04); Si (-3.48, 0.01, -0.05); O (-1.99, -0.12, -0.01); O (-0.50, 0.01, -0.04); H (0.89, -0.03, -0.06); H (2.43, -0.01, 0.01); O (3.79, -0.13, -0.01); O (4.97, 0.23, -0.08); O (5.04, 1.70, 0.01); O (3.73, 2.08, -0.02); Si (2.37, 2.18, 0.02); Si (1.66, 3.51, 0.07); O (0.57, 3.95, -0.01); H (-0.85, 3.93, -0.04); Si (-2.19, 3.73, 0.01); H (-2.84, 2.36, -0.13); Si (-4.04, 2.04, -0.04); Si (-4.94, 1.40, -0.10); Si (-1.54, -1.41, -0.01); O (-4.39, -1.47, 0.01); O (-3.59, -2.72, -0.00); H (-2.19, -2.63, -0.03); Si (4.41, -1.43, 0.05); O (1.58, -1.52, 0.03); H (2.32, -2.65, 0.05); O (3.62, -2.71, 0.00)

Relaxed: Si6H3O4, Si2HO5, H2O and SiO
Energy released: 134.2 eV, ±2%

Heated to 2200 K, 1.5 ps at each temperature: Si6H3O4, Si3HO6 and H2O

Fish of single atoms of Cl, Na and O, Na2Cl4O8:

Start (Å):
O (5.41, 0.10, 0.01); O (3.81, 0.90, -0.01); Cl (0.23, 2.59, -0.04); Cl (-1.26, 1.62, 0.07); Na (-2.63, 0.33, -0.02); Cl (-3.94, -0.82, 0.08); O (-5.40, -1.99, -0.04); Cl (-5.37, -0.04, -0.14); O (-5.38, 1.85, 0.02); Na (-4.03, 0.88, -0.10); O (-1.13, -1.74, 0.01); O (0.33, -2.54, 0.01); O (2.04, -1.66, 0.05); O (3.71, -0.86, 0.04)

Relaxed: Na2Cl4O5 and O3
Energy released: 37.1 eV, ±2%

Relaxed positions (Å):
O (1.75, 2.31, -1.55); O (1.61, 0.91, -1.23); Cl (0.83, 3.48, 1.67); Cl (-0.23, 1.80, 2.03); Na (-0.53, -2.33, 0.75); Cl (-1.83, -0.57, 2.27); O (-2.66, -3.02, 1.73); Cl (-4.79, -0.79, 0.63); O (-4.27, 0.55, 0.03); Na (-1.86, 0.60, -0.09); O (-0.71, -3.11, -1.46); O (-0.85, -1.91, -1.97); O (-0.60, -0.92, -1.02); O (0.52, 1.61, -1.85)

Heated to 2200 K, 1.5 ps at each temperature: Na2ClO3, ClO2, O2 (oxygen), Cl2 and O

Pair of linked rings of single atoms of S, S24:

Start (Å):
S (4.29, -0.03, 0.03); S (3.49, 2.07, -0.05); S (2.00, 3.42, 0.01); S (-0.04, 3.80, -0.05); S (-2.13, 3.55, -0.08); S (-3.59, 2.02, -0.03); S (-3.96, 0.04, 0.05); S (-3.55, -1.97, 0.02); S (-2.11, -3.66, -0.02); S (0.09, -4.06, -0.11); S (1.94, -3.35, -0.06); S (3.49, -2.04, -0.11); S (8.40, -0.01, -0.01); S (7.72, 0.01, 2.07); S (6.27, -0.03, 3.45); S (4.29, -0.04, 4.09); S (2.09, -0.04, 3.56); S (0.61, 0.03, 2.06); S (0.30, 0.06, -0.01); S (0.72, 0.13, -1.97); S (2.09, 0.09, -3.74); S (4.28, -0.04, -4.05); S (6.23, 0.08, -3.43); S (7.69, 0.02, -2.06)

Relaxed: S9, S5, S4 and 2 S3
Energy released: 1692 kJ/mol, ±2%

Relaxed positions (Å):
S 4.61 -0.77 0.35
S 5.28 3.05 -0.31
S 3.99 4.33 0.33
S 0.83 3.21 -1.15
S -1.00 3.06 -0.59
S -1.54 1.29 -0.07
S -1.64 -2.59 -0.51
S -0.40 -3.29 0.98
S -0.19 -5.21 0.39
S -0.08 -4.96 -1.75
S -0.18 -2.96 -1.93
S 2.89 -1.80 -0.07
S 7.31 0.61 2.13
S 6.51 -0.64 3.31
S 4.71 0.29 3.96
S 4.69 1.98 3.09
S 1.27 1.79 2.36
S 1.15 -0.11 2.00
S 1.43 -0.37 -0.07
S -1.14 0.44 -2.96
S 0.60 1.05 -3.52
S 2.05 -0.20 -3.35
S 4.22 1.79 -1.64
S 5.26 0.05 -1.42

Snake of single atoms of Be, Be12:

Start (Å):
Be -0.06 0.06 -0.04
Be 0.84 1.47 -0.05
Be 2.26 2.13 0.01
Be 3.43 1.15 -0.01
Be 4.23 -0.23 -0.02
Be 5.37 -1.63 0.09
Be 6.67 -2.21 -0.00
Be 7.68 -0.94 -0.08
Be 8.72 0.42 0.07
Be 9.60 1.73 -0.04
Be 11.19 1.94 -0.12
Be 12.11 0.69 0.09

Relaxed: Be12
Energy released: 18.2 eV, ±2%

Stick-man of single atoms of H, O and S, H8S7O4:

Start (Å):
O (1.29, -0.04, 0.04); H (0.67, 1.14, 0.02); H (-0.65, 1.28, 0.04); S (-1.31, 0.04, -0.10); H (-0.63, -0.99, -0.01); S (0.77, -1.09, -0.10); S (-0.15, -2.57, -0.06); H (0.02, -3.87, -0.03); S (-0.04, -5.08, 0.11); S (-3.05, -1.41, -0.05); H (-1.78, -1.91, -0.03); O (1.82, -1.57, -0.06); H (2.97, -0.78, -0.03); H (-2.28, -8.76, 0.05); S (-1.63, -7.70, -0.13); O (-0.88, -6.65, -0.12); S (0.86, -6.77, -0.08); H (1.52, -7.85, -0.04); O (2.20, -8.73, -0.07)

Relaxed: H2SO2, HS3O, H2SO, H2S and HS
Energy released: 50.4 eV, ±2%

Relaxed positions (Å):
O (2.03, 0.86, -0.40); H (1.10, 0.77, -0.12); H (-1.52, -0.10, 1.14); S (-1.16, 0.26, -0.10); H (-0.99, -1.02, -0.47); S (2.40, -0.42, -1.32); S (0.40, -3.12, 1.39); H (1.44, -2.41, 0.91); S (0.88, -4.90, 0.48); S (-3.46, -2.93, 0.89); H (-2.88, -3.78, 0.02); O (2.91, -1.55, -0.23); H (3.84, -1.39, -0.05); H (-1.72, -7.28, 0.19); S (-1.11, -7.97, -0.79); O (-1.47, -4.91, -1.30); S (-0.00, -4.69, -1.39); H (-0.06, -9.35, 0.48); O (-0.90, -9.41, 0.02)

Heated to 2200 K, 1.5 ps at each temperature: H2SO2, HS3, H2SO, H2S (hydrogen sulfide) and HSO

Wheel of single atoms of C, Cl and Mg, C5Cl4Mg18:

Start (Å):
Mg 6.08 -0.04 0.01
Mg 5.45 2.02 0.01
Mg 4.52 3.70 0.01
Mg 2.99 5.11 -0.03
Mg 1.06 5.86 0.01
Mg -0.93 5.75 -0.05
Mg -3.05 5.29 -0.01
Mg -4.45 3.83 -0.08
Mg -5.60 2.01 0.02
Mg -6.07 0.06 0.20
Mg -5.43 -2.02 -0.01
Mg -4.56 -3.77 0.11
Mg -3.06 -5.28 0.06
Mg -1.05 -5.71 -0.01
Mg 0.98 -5.78 0.05
Mg 2.99 -5.29 -0.01
Mg 4.43 -3.90 0.04
Mg 5.64 -2.17 -0.10
C -4.12 0.02 -0.11
C -2.00 -0.02 0.05
C 0.10 -0.03 0.02
C 1.96 -0.02 0.02
C 4.09 -0.01 0.05
Cl -0.03 -3.96 -0.06
Cl -0.01 -1.89 -0.06
Cl 0.08 1.95 0.06
Cl 0.04 3.95 0.05

Relaxed: C5Cl4Mg18
Energy released: 62.3 eV, ±2%

Relaxed positions (Å):
Mg (11.50, 1.10, 0.22); Mg (8.57, 2.13, -0.56); Mg (5.76, 2.28, -0.25); Mg (2.85, 2.12, 0.31); Mg (0.20, 3.27, 0.55); Mg (-1.69, 5.54, 0.21); Mg (-4.47, 6.41, 0.14); Mg (-7.13, 5.17, 0.19); Mg (-9.06, 3.04, 0.27); Mg (-11.45, 1.42, 0.75); Mg (-8.39, -2.19, 0.19); Mg (-6.41, -4.30, 0.10); Mg (-3.84, -5.70, -0.02); Mg (-0.97, -6.13, -0.14); Mg (2.00, -5.80, -0.29); Mg (4.71, -4.69, -0.46); Mg (7.13, -3.01, -0.57); Mg (9.24, -1.01, -0.62); C (-9.17, 0.94, 0.18); C (-9.23, -0.31, 0.22); C (3.69, -0.40, -0.12); C (4.46, 0.56, -0.14); C (10.06, 0.83, -1.10); Cl (0.29, -4.05, -0.18); Cl (2.66, -1.68, -0.10); Cl (0.87, 1.07, 1.19); Cl (-2.16, 3.12, 0.30)

Heated to 2200 K, 1.5 ps at each temperature: C5Cl4Mg12 and 6 Mg